Calculated bond strengths of CC(C)C1(C(=O)O)CC1 (gas phase, 298.15 K, ±0.5 kcal/mol)

bond,radicals formed,bond dissociation enthalpy (kcal/mol)
C-H,CC(C)C1(C(=O)O)[CH]C1 + [H] (hydrogen atom),109.3
O-H,CC(C)C1(C([O])=O)CC1 + [H] (hydrogen atom),108.6
C-O,CC(C)C1([C]=O)CC1 + [OH] (hydroxyl radical),107.6
C-H,[CH2]C(C)C1(C(=O)O)CC1 + [H] (hydrogen atom),102.5
C-C,CC(C)[C]1CC1 + O=[C]O,101.0
C-C,C[CH]C (isopropyl radical) + O=C(O)[C]1CC1,96.4
C-H,C[C](C)C1(C(=O)O)CC1 + [H] (hydrogen atom),96.2
C-C,[CH3] (methyl radical) + C[CH]C1(C(=O)O)CC1,88.0